# Torsional energies of C=C=CCC, computed (isolated molecules, the rest relaxed at each angle, atoms numbered as in the SMILES, hydrogens last, ±0.4 kJ/mol)

{"c2_c3_c4_c5_angle_degrees": 0, "energy_kj_per_mol": 0.0}
{"c2_c3_c4_c5_angle_degrees": 15, "energy_kj_per_mol": 1.0}
{"c2_c3_c4_c5_angle_degrees": 30, "energy_kj_per_mol": 3.5}
{"c2_c3_c4_c5_angle_degrees": 45, "energy_kj_per_mol": 6.1}
{"c2_c3_c4_c5_angle_degrees": 60, "energy_kj_per_mol": 7.3}
{"c2_c3_c4_c5_angle_degrees": 75, "energy_kj_per_mol": 6.2}
{"c2_c3_c4_c5_angle_degrees": 90, "energy_kj_per_mol": 3.8}
{"c2_c3_c4_c5_angle_degrees": 105, "energy_kj_per_mol": 1.8}
{"c2_c3_c4_c5_angle_degrees": 120, "energy_kj_per_mol": 1.1}
{"c2_c3_c4_c5_angle_degrees": 135, "energy_kj_per_mol": 2.1}
{"c2_c3_c4_c5_angle_degrees": 150, "energy_kj_per_mol": 4.5}
{"c2_c3_c4_c5_angle_degrees": 165, "energy_kj_per_mol": 7.2}
{"c2_c3_c4_c5_angle_degrees": 180, "energy_kj_per_mol": 8.4}
{"c2_c3_c4_c5_angle_degrees": 195, "energy_kj_per_mol": 7.2}
{"c2_c3_c4_c5_angle_degrees": 210, "energy_kj_per_mol": 4.5}
{"c2_c3_c4_c5_angle_degrees": 225, "energy_kj_per_mol": 2.1}
{"c2_c3_c4_c5_angle_degrees": 240, "energy_kj_per_mol": 1.1}
{"c2_c3_c4_c5_angle_degrees": 255, "energy_kj_per_mol": 1.8}
{"c2_c3_c4_c5_angle_degrees": 270, "energy_kj_per_mol": 3.8}
{"c2_c3_c4_c5_angle_degrees": 285, "energy_kj_per_mol": 6.2}
{"c2_c3_c4_c5_angle_degrees": 300, "energy_kj_per_mol": 7.3}
{"c2_c3_c4_c5_angle_degrees": 315, "energy_kj_per_mol": 6.1}
{"c2_c3_c4_c5_angle_degrees": 330, "energy_kj_per_mol": 3.5}
{"c2_c3_c4_c5_angle_degrees": 345, "energy_kj_per_mol": 1.0}